**Geometry and vibrations (calculated, isolated molecules, Å, at the energy minimum)**

N#C[C@@H]1CC[C@H](Br)C1=O, C6H6BrNO

15
N#C[C@@H]1CC[C@H](Br)C1=O
C 0.80 0.85 -0.92
H 2.38 -0.17 0.19
C 0.35 -0.71 0.86
C -0.99 -0.50 0.14
C 1.39 -0.36 -0.21
H 0.46 -1.72 1.23
N -2.98 0.11 1.71
H -1.25 -1.39 -0.43
C -0.70 0.60 -0.92
O -1.51 1.10 -1.65
C -2.11 -0.16 1.00
H 1.47 -1.17 -0.94
Br 1.05 2.46 0.15
H 0.43 -0.02 1.70
H 1.19 1.08 -1.91

Frequencies (harmonic, cm-1): 32, 131, 140, 161, 234, 312, 397, 477, 497, 531, 581, 646, 685, 825, 874, 935, 948, 1013, 1049, 1083, 1140, 1162, 1194, 1224, 1261, 1297, 1311, 1347, 1366, 1488, 1507, 1821, 2300, 3039, 3047, 3086, 3135, 3145, 3161
Zero-point energy: 69.5 kcal/mol
Entropy at 298.15 K (vibrations below 60 cm^-1 counted as 60): 388.8 J/(mol K)
Rotational constants (GHz): 1.765, 0.789, 0.750

N#C[C@@H]1CC[C@@H](C(F)(F)F)C1=O, C7H6F3NO

18
N#C[C@@H]1CC[C@@H](C(F)(F)F)C1=O
F -2.34 1.45 1.59
C 1.38 -0.72 -0.37
H 1.22 1.41 -0.06
H 2.29 -0.61 -0.96
C -1.02 -0.44 -0.30
C -0.08 -2.13 -1.87
O -2.18 -0.69 -0.44
N -0.22 -3.18 -2.35
C -0.39 0.33 0.88
C 0.13 -0.83 -1.25
H -0.51 -0.29 1.77
F -0.44 2.34 2.08
F -1.16 2.39 0.04
C 1.08 0.49 0.51
H 0.15 -0.06 -2.02
C -1.10 1.63 1.15
H 1.48 -1.63 0.23
H 1.72 0.54 1.38

Frequencies (harmonic, cm-1): 26, 62, 110, 135, 161, 216, 263, 312, 355, 417, 425, 501, 522, 539, 574, 591, 676, 745, 765, 868, 894, 935, 980, 1008, 1055, 1108, 1139, 1156, 1183, 1206, 1233, 1280, 1284, 1305, 1312, 1347, 1370, 1400, 1503, 1514, 1828, 2302, 3039, 3064, 3070, 3077, 3138, 3144
Zero-point energy: 78.8 kcal/mol
Entropy at 298.15 K (vibrations below 60 cm^-1 counted as 60): 428.0 J/(mol K)
Rotational constants (GHz): 2.007, 0.599, 0.513

N#C[C@@H]1CC[C@H](C(F)F)C1=O, C7H7F2NO

18
N#C[C@@H]1CC[C@H](C(F)F)C1=O
H 1.49 -1.44 0.77
F -2.08 -2.23 0.68
H 0.41 -0.14 -1.77
O -0.99 1.83 1.13
H 1.82 1.27 0.53
C -1.85 -0.92 0.43
F -1.95 -0.74 -0.91
C -0.47 -0.54 0.90
H 0.34 -2.13 -0.36
C -0.27 0.97 0.70
C 0.92 2.37 -0.99
N 0.88 3.30 -1.67
H 2.10 -0.32 -1.31
C 0.98 1.17 -0.17
C 1.09 -0.15 -0.93
H -0.43 -0.75 1.97
H -2.64 -0.33 0.91
C 0.66 -1.20 0.10

Frequencies (harmonic, cm-1): 38, 76, 124, 146, 168, 220, 266, 327, 406, 438, 499, 526, 567, 611, 662, 724, 817, 860, 906, 967, 977, 1016, 1061, 1096, 1116, 1146, 1160, 1178, 1219, 1261, 1289, 1306, 1348, 1353, 1371, 1404, 1415, 1501, 1514, 1817, 2302, 3032, 3070, 3085, 3091, 3123, 3133, 3146
Zero-point energy: 84.2 kcal/mol
Entropy at 298.15 K (vibrations below 60 cm^-1 counted as 60): 413.2 J/(mol K)
Rotational constants (GHz): 2.099, 0.737, 0.686